# Calculated bonds broken and formed (gas phase, 298.15 K, bond dissociation enthalpies in kJ/mol, ±1.9 kJ/mol)

OCCSCCO + chlorine (ClCl) -> hydrogen chloride (Cl) + OCCSC(Cl)CO: ΔH -120.5 kJ/mol
  broken: H-C in OCCSCCO 393.8, Cl-Cl in chlorine (ClCl) 242.0
  formed: H-Cl in hydrogen chloride (Cl) 431.1, C-Cl in OCCSC(Cl)CO 325.2

OCCSCCl + water (O) -> OCCSC(O)Cl + hydrogen ([H][H]): ΔH 59.1 kJ/mol
  broken: C-H in OCCSCCl 384.2, O-H in water (O) 496.4
  formed: C-O in OCCSC(O)Cl 386.1, H-H in hydrogen ([H][H]) 435.4

OCSCC1CC1 + bromine (BrBr) -> OCSCBr + bromocyclopropane (BrC1CC1): ΔH -8.9 kJ/mol
  broken: C-C in OCSCC1CC1 388.6, Br-Br in bromine (BrBr) 192.5
  formed: C-Br in OCSCBr 265.7, C-Br in bromocyclopropane (BrC1CC1) 324.3

OCSCO + hydrogen ([H][H]) -> water (O) + CSCO: ΔH -83.1 kJ/mol
  broken: O-C in OCSCO 374.7, H-H in hydrogen ([H][H]) 435.4
  formed: O-H in water (O) 496.4, C-H in CSCO 396.8

OCSCc1ccccc1 + water (O) -> hydrogen peroxide (OO) + CSCc1ccccc1: ΔH 266.1 kJ/mol
  broken: O-C in OCSCc1ccccc1 373.5, O-H in water (O) 496.4
  formed: O-O in hydrogen peroxide (OO) 209.5, C-H in CSCc1ccccc1 394.3

SCSCBr + hydrogen ([H][H]) -> SCS + bromomethane (CBr): ΔH -38.7 kJ/mol
  broken: S-C in SCSCBr 309.3, H-H in hydrogen ([H][H]) 435.4
  formed: S-H in SCS 362.5, C-H in bromomethane (CBr) 420.9